Conformers (calculated, gas phase, atoms numbered as in the SMILES, hydrogens last, ±0.4 kJ/mol)

NCc1ccncc1C(=O)O

conformer: shape | energy above the lowest (kJ/mol)
1: H12-N1-C2-C3 180°; N1-C2-C3-C4 111°; C7-C8-C9-O10 30°; C8-C9-O11-H19 2°; hydrogen bond O11-H···N1 1.74 Å | 0.0
2: H12-N1-C2-C3 -52°; N1-C2-C3-C4 100°; C7-C8-C9-O10 -162°; C8-C9-O11-H19 -178°; hydrogen bond N1-H···O10 2.26 Å | 1.4
3: H12-N1-C2-C3 166°; N1-C2-C3-C4 -5°; C7-C8-C9-O10 -168°; C8-C9-O11-H19 -178° | 3.6
4: H12-N1-C2-C3 -60°; N1-C2-C3-C4 1°; C7-C8-C9-O10 179°; C8-C9-O11-H19 180° | 7.1
5: H12-N1-C2-C3 -55°; N1-C2-C3-C4 98°; C7-C8-C9-O10 14°; C8-C9-O11-H19 180° | 8.9

19
NCc1ccncc1C(=O)O conformer 1, 0.0 kJ/mol
N 0.9707 1.3857 1.5603
C 0.0003 1.5769 0.4722
C -0.4673 0.2321 -0.0179
C -1.7795 -0.1592 0.2308
C -2.2235 -1.4028 -0.1966
N -1.4555 -2.2685 -0.8604
C -0.2051 -1.8863 -1.1147
C 0.3490 -0.6680 -0.7137
C 1.7766 -0.4344 -1.1310
O 2.2036 -0.9156 -2.1485
O 2.5514 0.2972 -0.3319
H 1.3026 2.2755 1.9091
H 0.5411 0.8941 2.3332
H 0.5080 2.1145 -0.3287
H -0.8690 2.1647 0.7724
H -2.4558 0.5059 0.7510
H -3.2408 -1.7167 -0.0025
H 0.4147 -2.5747 -1.6726
H 2.0786 0.5797 0.4893

19
NCc1ccncc1C(=O)O conformer 2, 1.4 kJ/mol
N -0.3707 -2.5244 -0.5316
C -1.1847 -1.3900 -0.1142
C -0.5522 -0.0347 -0.3373
C -0.9372 0.7170 -1.4435
C -0.3554 1.9532 -1.6886
N 0.5722 2.5039 -0.9025
C 0.9362 1.7989 0.1673
C 0.4251 0.5391 0.4920
C 0.9442 -0.1651 1.6879
O 0.8252 -1.3455 1.9145
O 1.6013 0.6549 2.5312
H -0.0576 -2.4042 -1.4858
H 0.4474 -2.5795 0.0603
H -1.4279 -1.5231 0.9368
H -2.1199 -1.4144 -0.6745
H -1.6961 0.3376 -2.1147
H -0.6507 2.5334 -2.5532
H 1.6824 2.2496 0.8062
H 1.9184 0.0934 3.2497

19
NCc1ccncc1C(=O)O conformer 3, 3.6 kJ/mol
N 2.3463 -0.4047 -1.4534
C 1.1683 0.4008 -1.1478
C 0.2683 -0.2807 -0.1451
C 0.5436 -1.5734 0.2860
C -0.2811 -2.1820 1.2232
N -1.3572 -1.6041 1.7606
C -1.6274 -0.3668 1.3489
C -0.8648 0.3360 0.4129
C -1.2846 1.6978 0.0112
O -0.8350 2.3245 -0.9175
O -2.2593 2.1989 0.7986
H 2.7997 -0.0350 -2.2765
H 3.0210 -0.3454 -0.7018
H 0.6053 0.5512 -2.0680
H 1.4014 1.4028 -0.7819
H 1.3926 -2.0997 -0.1214
H -0.0666 -3.1879 1.5606
H -2.5022 0.1001 1.7778
H -2.4682 3.0675 0.4336

19
NCc1ccncc1C(=O)O conformer 4, 7.1 kJ/mol
N -2.3949 -1.6095 -0.0344
C -1.5271 -0.5935 -0.5974
C -0.2431 -0.2838 0.1537
C 0.0776 -0.9618 1.3240
C 1.2579 -0.6788 1.9995
N 2.1458 0.2313 1.5990
C 1.8461 0.8899 0.4803
C 0.6884 0.6809 -0.2733
C 0.4720 1.4801 -1.5026
O -0.4759 1.3860 -2.2427
O 1.4672 2.3619 -1.7354
H -1.9329 -2.5054 0.0298
H -2.7164 -1.3594 0.8899
H -2.0968 0.3274 -0.7066
H -1.2693 -0.8833 -1.6147
H -0.5875 -1.7155 1.7180
H 1.5024 -1.2131 2.9088
H 2.5636 1.6284 0.1539
H 1.2231 2.8184 -2.5498

N#C[C@@H]1COC(=O)[C@H]1c1ccc(Cl)cc1

conformer: shape; energy above the lowest (kJ/mol)
1: C6-C8-C9-C10 -149°; 0.0
2: C6-C8-C9-C10 128°; 3.5
3: C6-C8-C9-C10 -161°; 6.8